Heats of reaction (computed, gas phase, 298.15 K, from a machine-learned potential, ±3 kJ/mol)

{"reaction": "CC(C)c1ccncn1 + chlorine (ClCl) ⇌ CC(C)(Cl)c1ccncn1 + hydrogen chloride (Cl)", "heat_of_reaction_kj_per_mol": -130, "gibbs_energy_of_reaction_kj_per_mol": -125}
{"reaction": "CC(C)c1ccncn1 + chlorine (ClCl) ⇌ CC(C)c1cc(Cl)ncn1 + hydrogen chloride (Cl)", "heat_of_reaction_kj_per_mol": -130, "gibbs_energy_of_reaction_kj_per_mol": -127}
{"reaction": "CC(C)c1ccncn1 + methane (C) ⇌ ethane (CC) + CCc1ccncn1", "heat_of_reaction_kj_per_mol": 18, "gibbs_energy_of_reaction_kj_per_mol": 13}
{"reaction": "CC(C)c1ccncn1 + nitric acid (O[N+](=O)[O-]) ⇌ CC(C)c1ncncc1[N+](=O)[O-] + water (O)", "heat_of_reaction_kj_per_mol": -102, "gibbs_energy_of_reaction_kj_per_mol": -95}
{"reaction": "CC(C)c1ccncn1 + chlorine (ClCl) ⇌ CC(CCl)c1ccncn1 + hydrogen chloride (Cl)", "heat_of_reaction_kj_per_mol": -121, "gibbs_energy_of_reaction_kj_per_mol": -118}
{"reaction": "CC(C)c1ccncn1 + nitric acid (O[N+](=O)[O-]) ⇌ CC(C)c1ccnc([N+](=O)[O-])n1 + water (O)", "heat_of_reaction_kj_per_mol": -106, "gibbs_energy_of_reaction_kj_per_mol": -100}
{"reaction": "CC(C)c1ccncn1 + chlorine (ClCl) ⇌ CC(C)c1ccnc(Cl)n1 + hydrogen chloride (Cl)", "heat_of_reaction_kj_per_mol": -127, "gibbs_energy_of_reaction_kj_per_mol": -124}
{"reaction": "CC(C)c1ncccn1 + nitric acid (O[N+](=O)[O-]) ⇌ CC(C)c1ncc([N+](=O)[O-])cn1 + water (O)", "heat_of_reaction_kj_per_mol": -112, "gibbs_energy_of_reaction_kj_per_mol": -107}
{"reaction": "CC(C)c1ncccn1 + methane (C) ⇌ ethane (CC) + CCc1ncccn1", "heat_of_reaction_kj_per_mol": 17, "gibbs_energy_of_reaction_kj_per_mol": 12}
{"reaction": "CC(C)c1ncccn1 + chlorine (ClCl) ⇌ CC(C)(Cl)c1ncccn1 + hydrogen chloride (Cl)", "heat_of_reaction_kj_per_mol": -126, "gibbs_energy_of_reaction_kj_per_mol": -122}
{"reaction": "CC(C)c1ncccn1 + chlorine (ClCl) ⇌ CC(C)c1ncc(Cl)cn1 + hydrogen chloride (Cl)", "heat_of_reaction_kj_per_mol": -116, "gibbs_energy_of_reaction_kj_per_mol": -114}
{"reaction": "CC(C)c1ncccn1 + chlorine (ClCl) ⇌ CC(CCl)c1ncccn1 + hydrogen chloride (Cl)", "heat_of_reaction_kj_per_mol": -121, "gibbs_energy_of_reaction_kj_per_mol": -119}
{"reaction": "CC(C)c1ncccn1 + nitric acid (O[N+](=O)[O-]) ⇌ CC(C)c1nccc([N+](=O)[O-])n1 + water (O)", "heat_of_reaction_kj_per_mol": -115, "gibbs_energy_of_reaction_kj_per_mol": -109}
{"reaction": "CC(C)c1ncccn1 + chlorine (ClCl) ⇌ CC(C)c1nccc(Cl)n1 + hydrogen chloride (Cl)", "heat_of_reaction_kj_per_mol": -131, "gibbs_energy_of_reaction_kj_per_mol": -128}
{"reaction": "CCc1ccncn1 + chlorine (ClCl) ⇌ CCc1ncncc1Cl + hydrogen chloride (Cl)", "heat_of_reaction_kj_per_mol": -117, "gibbs_energy_of_reaction_kj_per_mol": -115}
{"reaction": "CCc1ccncn1 + nitric acid (O[N+](=O)[O-]) ⇌ CCc1cc([N+](=O)[O-])ncn1 + water (O)", "heat_of_reaction_kj_per_mol": -113, "gibbs_energy_of_reaction_kj_per_mol": -108}
{"reaction": "CCc1ccncn1 + chlorine (ClCl) ⇌ CC(Cl)c1ccncn1 + hydrogen chloride (Cl)", "heat_of_reaction_kj_per_mol": -123, "gibbs_energy_of_reaction_kj_per_mol": -119}
{"reaction": "CCc1ccncn1 + nitric acid (O[N+](=O)[O-]) ⇌ CCc1ccnc([N+](=O)[O-])n1 + water (O)", "heat_of_reaction_kj_per_mol": -107, "gibbs_energy_of_reaction_kj_per_mol": -102}
{"reaction": "CCc1ccncn1 + chlorine (ClCl) ⇌ CCc1cc(Cl)ncn1 + hydrogen chloride (Cl)", "heat_of_reaction_kj_per_mol": -130, "gibbs_energy_of_reaction_kj_per_mol": -127}
{"reaction": "CCc1ccncn1 + chlorine (ClCl) ⇌ ClCCc1ccncn1 + hydrogen chloride (Cl)", "heat_of_reaction_kj_per_mol": -120, "gibbs_energy_of_reaction_kj_per_mol": -117}
{"reaction": "CCc1nccc(N)n1 + nitric acid (O[N+](=O)[O-]) ⇌ CCc1nc(N)cc([N+](=O)[O-])n1 + water (O)", "heat_of_reaction_kj_per_mol": -119, "gibbs_energy_of_reaction_kj_per_mol": -114}
{"reaction": "CCc1nccc(N)n1 + chlorine (ClCl) ⇌ CCc1nc(N)cc(Cl)n1 + hydrogen chloride (Cl)", "heat_of_reaction_kj_per_mol": -131, "gibbs_energy_of_reaction_kj_per_mol": -129}
{"reaction": "CCc1nccc(N)n1 + chlorine (ClCl) ⇌ Nc1ccnc(CCCl)n1 + hydrogen chloride (Cl)", "heat_of_reaction_kj_per_mol": -121, "gibbs_energy_of_reaction_kj_per_mol": -118}
{"reaction": "CCc1nccc(N)n1 + methane (C) ⇌ ethane (CC) + Cc1nccc(N)n1", "heat_of_reaction_kj_per_mol": 11, "gibbs_energy_of_reaction_kj_per_mol": 5}
{"reaction": "CCc1nccc(N)n1 + nitric acid (O[N+](=O)[O-]) ⇌ CCc1ncc([N+](=O)[O-])c(N)n1 + water (O)", "heat_of_reaction_kj_per_mol": -129, "gibbs_energy_of_reaction_kj_per_mol": -123}
{"reaction": "CCc1nccc(N)n1 + chlorine (ClCl) ⇌ CC(Cl)c1nccc(N)n1 + hydrogen chloride (Cl)", "heat_of_reaction_kj_per_mol": -122, "gibbs_energy_of_reaction_kj_per_mol": -118}
{"reaction": "CCc1nccc(N)n1 + chlorine (ClCl) ⇌ CCc1ncc(Cl)c(N)n1 + hydrogen chloride (Cl)", "heat_of_reaction_kj_per_mol": -122, "gibbs_energy_of_reaction_kj_per_mol": -120}